Bond dissociation enthalpies, computed (gas phase, 298.15 K, ±2 kJ/mol)

CC(=O)OCC(=O)CF

bond	radicals formed	bond dissociation enthalpy (kJ/mol)
C-F	[CH2]C(=O)COC(C)=O + [F]	436.3
C-O	C[C]=O + [O]CC(=O)CF	423.3
C-H	[CH2]C(=O)OCC(=O)CF + [H]	413.4
C-C	[CH3] + O=[C]OCC(=O)CF	403.7
C-H	CC(=O)OCC(=O)[CH]F + [H]	383.1
C-H	CC(=O)O[CH]C(=O)CF + [H]	375.8
C-C	CC(=O)OC[C]=O + [CH2]F	350.5
C-C	[CH2]OC(C)=O + O=[C]CF	347.6
C-O	CC([O])=O + [CH2]C(=O)CF	336.1

CC(=O)[Si](C)(C)C

bond	radicals formed	bond dissociation enthalpy (kJ/mol)
C-H	[CH2][Si](C)(C)C(C)=O + [H]	420.8
C-H	[CH2]C(=O)[Si](C)(C)C + [H]	395.0
C-Si	CC(=O)[Si](C)C + [CH3]	375.3
C-Si	C[C]=O + C[Si](C)C	315.9
C-C	[CH3] + C[Si](C)(C)[C]=O	312.3

CC(=O)c1ccncc1

bond	radicals formed	bond dissociation enthalpy (kJ/mol)
C-H	CC(=O)c1[c]cncc1 + [H]	470.4
C-H	CC(=O)c1c[c]ncc1 + [H]	449.8
C-H	[CH2]C(=O)c1ccncc1 + [H]	403.6
C-C	C[C]=O + [c]1ccncc1	400.9
C-C	[CH3] + O=[C]c1ccncc1	359.8

CC(C)(C)CC(=O)CN

bond	radicals formed	bond dissociation enthalpy (kJ/mol)
C-H	[CH2]C(C)(C)CC(=O)CN + [H]	427.7
N-H	CC(C)(C)CC(=O)C[NH] + [H]	419.4
C-H	CC(C)(C)[CH]C(=O)CN + [H]	387.1
C-C	[CH3] + C[C](C)CC(=O)CN	360.7
C-C	[CH2]C(C)(C)C + NC[C]=O	348.3
C-C	C[C](C)C + [CH2]C(=O)CN	337.1
C-N	[CH2]C(=O)CC(C)(C)C + [NH2]	336.8
C-C	CC(C)(C)C[C]=O + [CH2]N	318.4
C-H	CC(C)(C)CC(=O)[CH]N + [H]	317.8